## Computed vibrations of O=C(O)N(C(=O)c1cscn1)[C@]12CCS[C@@H]1C[C@H](C(F)(F)F)N2, C12H12F3N3O3S2 (isolated molecules, harmonic)

Vibrational wavenumbers, cm⁻¹: 28, 39, 52, 56, 68, 92, 121, 130, 144, 152, 158, 185, 192, 214, 237, 254, 288, 306, 326, 363, 422, 441, 454, 482, 485, 496, 503, 516, 553, 576, 588, 603, 621, 638, 642, 672, 686, 705, 747, 773, 778, 786, 797, 816, 839, 848, 852, 880, 902, 950, 972, 979, 980, 1012, 1043, 1060, 1103, 1118, 1133, 1136, 1172, 1185, 1200, 1205, 1208, 1225, 1236, 1258, 1275, 1284, 1290, 1316, 1323, 1329, 1360, 1363, 1390, 1407, 1444, 1457, 1461, 1489, 1507, 1514, 1528, 1756, 1791, 3048, 3054, 3080, 3088, 3106, 3137, 3152, 3171, 3231, 3269, 3575, 3806
Zero-point energy: 156.8 kcal/mol
Entropy at 298.15 K (vibrations below 60 cm^-1 counted as 60): 614.1 J/(mol K)
Rotational constants (GHz): 0.417, 0.171, 0.158